**Electron affinities of radicals (computed, isolated molecules, 298.15 K, from a machine-learned potential, ±2 kJ/mol)**

radical: anion; electron affinity (kJ/mol)
- CC[C](O)C#N: CC[C-](O)C#N; 101
- N#C[CH]C1=CC1: N#C[CH-]C1=CC1; 191
- Cc1ccc(CC[O])o1: Cc1ccc(CC[O-])o1; 195
- [CH2]C(=O)OCOc1cccc(C)c1: [CH2-]C(=O)OCOc1cccc(C)c1; 213
- COCC=CC([O])N(C)C: COCC=CC([O-])N(C)C; 236
- O=C(O)[CH]C=NCC1CC1: O=C(O)[CH-]C=NCC1CC1; 249
- COC(C(N)=O)C(Cl)(C(C)C)C(S)COC[N]c1cnn[nH]1: COC(C(N)=O)C(Cl)(C(C)C)C(S)COC[N-]c1cnn[nH]1; 264
- CCC([O])C#N: CCC([O-])C#N; 275
- COC(C(N)=O)C(Cl)(C(C)C)C(S)COCNC1=CN=N[N]1: COC(C(N)=O)C(Cl)(C(C)C)C(S)COCNc1cnn[n-]1; 300
- COC(C(N)=O)C(Cl)(C(C)C)C([S])COCNc1cnn[nH]1: COC(C(N)=O)C(Cl)(C(C)C)C([S-])COCNc1cnn[nH]1; 332
- [O]C(=O)CC=NCC1CC1: O=C([O-])CC=NCC1CC1; 358
- COC(C([NH])=O)C(Cl)(C(C)C)C(S)COCNc1cnn[nH]1: COC(C([NH-])=O)C(Cl)(C(C)C)C(S)COCNc1cnn[nH]1; 380